## Computed isomers (isolated molecules, 298.15 K, ±1.1 kJ/mol)

### C10H10O3

| isomer | ΔH relative to the lowest isomer listed (kJ/mol) |
| --- | --- |
| C#CCC(=O)/C(=C/C=C)OC(C)=O | 0 |
| C#CCC(=O)/C(=C\C=C)OC(C)=O | 10 |

### C12H11F3O

| isomer | ΔH relative to the lowest isomer listed (kJ/mol) |
| --- | --- |
| C/C(=C/[C@H]1CO1)c1ccc(C(F)(F)F)cc1 | 0 |
| C/C(=C\[C@H]1CO1)c1ccc(C(F)(F)F)cc1 | 1 |

### C19H26ClNO3

| isomer | ΔH relative to the lowest isomer listed (kJ/mol) |
| --- | --- |
| CO[C@H]1CCC[C@]2([C@@H](O/C=N/O)c3ccccc3)CCC[C@@H](Cl)[C@H]12 | 0 |
| CO[C@H]1CCC[C@]2([C@@H](O/C=N/O)c3ccccc3)CCC[C@H](Cl)[C@@H]12 | 26 |
| CO[C@H]1CCC[C@]2([C@H](O/C=N/O)c3ccccc3)CCC[C@H](Cl)[C@@H]12 | 26 |
| CO[C@H]1CCC[C@]2([C@H](O/C=N/O)c3ccccc3)CCC[C@H](Cl)[C@H]12 | 32 |